A distorted molecule: computed positions (Å) and forces (eV/Å, ±0.009); atoms in the order of the SMILES, hydrogens last

C/N=C(\CC1CC1)c1ccc(Cl)cc1:

Energy above the relaxed shape: 1.398 eV

| atom | x (Å) | y (Å) | z (Å) | Fx (eV/Å) | Fy (eV/Å) | Fz (eV/Å) |
| --- | --- | --- | --- | --- | --- | --- |
| C1 | -2.023 | -0.972 | -2.129 | -0.767 | -2.539 | -0.138 |
| N2 | -0.940 | -1.301 | -1.225 | 1.165 | 1.334 | 0.215 |
| C3 | -0.122 | -0.348 | -0.856 | -2.649 | -0.205 | -0.684 |
| C4 | -0.357 | 1.110 | -1.315 | 1.358 | -0.146 | 2.360 |
| C5 | -1.227 | 1.972 | -0.385 | 0.596 | 0.285 | -0.664 |
| C6 | -2.352 | 1.416 | 0.407 | 1.002 | -3.608 | -1.068 |
| C7 | -1.122 | 1.801 | 1.108 | -1.344 | 4.153 | 0.409 |
| C8 | 0.926 | -0.707 | 0.099 | 0.153 | 2.051 | -1.093 |
| C9 | 1.756 | 0.362 | 0.593 | 0.785 | -5.254 | 1.219 |
| C10 | 2.779 | -0.085 | 1.399 | 2.756 | 2.048 | 1.437 |
| C11 | 3.029 | -1.460 | 1.703 | 2.205 | 4.023 | 1.476 |
| Cl12 | 4.382 | -1.840 | 2.736 | -0.182 | 0.091 | -0.161 |
| C13 | 2.246 | -2.383 | 1.260 | -4.301 | -3.553 | -3.258 |
| C14 | 1.148 | -2.023 | 0.346 | 2.272 | -0.382 | 2.555 |
| H15 | -1.709 | -1.084 | -3.174 | 0.113 | 0.339 | 0.145 |
| H16 | -2.531 | -0.053 | -1.955 | -0.197 | 0.860 | 0.053 |
| H17 | -2.775 | -1.803 | -1.998 | 0.563 | 0.918 | -0.125 |
| H18 | -0.782 | 1.053 | -2.255 | -0.766 | 0.102 | -1.972 |
| H19 | 0.616 | 1.617 | -1.392 | -0.261 | -0.174 | -0.204 |
| H20 | -1.404 | 3.003 | -0.769 | 0.419 | -0.887 | 0.419 |
| H21 | -2.506 | 0.309 | 0.269 | -0.055 | 1.335 | 0.338 |
| H22 | -3.187 | 1.990 | 0.487 | -2.253 | 1.352 | 0.333 |
| H23 | -0.556 | 1.064 | 1.540 | 1.359 | -1.434 | 0.818 |
| H24 | -1.234 | 2.786 | 1.678 | 0.504 | -1.692 | -0.604 |
| H25 | 1.614 | 1.341 | 0.384 | -0.459 | 2.706 | -0.584 |
| H26 | 3.573 | 0.668 | 1.861 | -1.903 | -1.554 | -1.061 |
| H27 | 2.384 | -3.442 | 1.456 | 0.118 | 0.237 | 0.129 |
| H28 | 0.485 | -2.758 | -0.040 | -0.228 | -0.410 | -0.289 |